**Reaction enthalpies from bond strengths, calculated (isolated molecules, 298.15 K, bond dissociation enthalpies in kcal/mol, machine-learned potential, ±0.5 kcal/mol)**

O=C(O)CNc1ccccc1 + methane, C → CNCC(=O)O + benzene, c1ccccc1: ΔH 11.0 kcal/mol
  broken: N-C in O=C(O)CNc1ccccc1 100.7, C-H in methane, C 104.7
  formed: N-C in CNCC(=O)O 81.8, C-H in benzene, c1ccccc1 112.6